Geometry (calculated, gas phase, Å, at the energy minimum):

29
C10H14NO3P
C 2.655 0.823 0.767
C 1.638 1.747 1.017
C -2.253 -0.395 1.026
C -2.683 -1.904 -1.772
O -3.433 -0.642 0.901
H 5.004 0.070 -0.280
H 0.754 -1.747 -0.347
H -3.620 0.787 -2.810
C -0.004 0.146 0.284
H -3.066 -2.009 -2.789
H 4.868 -0.565 1.379
P -1.808 -0.301 -1.691
H -4.017 0.588 -1.084
H 5.883 0.856 1.049
C 2.339 -0.438 0.270
C -3.232 0.842 -1.792
H -2.378 -0.462 2.868
H -0.468 2.126 0.960
N -1.370 -0.196 0.000
O 3.917 1.248 1.037
H -2.887 1.860 -1.620
C 0.320 1.412 0.769
O -1.666 -0.296 2.240
C 4.969 0.340 0.777
H -3.504 -1.966 -1.063
H 3.107 -1.167 0.065
H -1.976 -2.713 -1.597
C 1.005 -0.767 0.035
H 1.906 2.721 1.398
SMILES: COc1ccc(N(C(=O)O)P(C)C)cc1

26
C10H11NO4
C 0.608 0.355 -0.790
C 0.656 1.760 2.205
C 2.516 0.152 1.830
C -1.097 -1.724 -0.099
N 1.207 0.675 1.555
H -2.261 -2.366 -4.225
O 1.257 2.367 3.086
H -1.436 1.370 1.973
H -0.758 2.394 0.724
C -0.726 2.174 1.789
C -0.966 -1.345 -1.437
C 0.467 -0.014 0.535
H -0.997 3.051 2.365
H 0.016 -0.003 -2.814
H 1.287 1.154 -1.053
C -0.110 -0.304 -1.786
H -0.464 -1.363 1.916
H -1.758 -2.542 0.146
O 3.189 0.783 2.770
C -0.379 -1.063 0.881
C -1.600 -1.696 -3.687
H -0.578 -1.826 -4.047
O -1.710 -2.053 -2.322
H 2.629 1.523 3.114
O 2.923 -0.793 1.221
H -1.915 -0.664 -3.850
SMILES: COc1ccc(N(C(C)=O)C(=O)O)cc1

24
C8H11NO3Si
H 2.806 0.486 -3.281
C 2.821 1.394 -0.278
C -1.675 -0.004 -0.247
C -0.524 -0.742 1.741
O 2.360 2.058 0.797
C -4.069 -0.717 0.991
C 0.736 0.121 -0.122
N 1.988 0.422 -0.743
H 1.610 -0.588 1.704
H -4.238 0.335 0.753
H -0.412 0.752 -1.809
H -2.578 0.164 -0.811
H 3.040 2.709 1.001
C 0.690 -0.423 1.162
C -0.445 0.328 -0.815
O -2.851 -0.896 1.687
H -4.849 -1.066 1.659
C -1.714 -0.539 1.037
H -0.576 -1.161 2.735
O 3.889 1.634 -0.805
Si 2.624 -0.431 -2.147
H 1.574 -1.416 -2.459
H 3.882 -1.116 -1.820
H -4.087 -1.304 0.071
SMILES: COc1ccc(N([SiH3])C(=O)O)cc1